Computed forces (±0.2 kcal/mol/Å), one bond to hydrogen stretched or pressed. Atoms in the order of the SMILES, hydrogens last

molecule                     bond     relaxed length (Å)  length (Å)  force on H, away from its neighbour (kcal/mol/Å)  energy above the relaxed shape (kcal/mol)
O=C(CCO)OCCc1ccccc1          O5–H19   0.963               0.847       206.0                                             10.4
CC(C)CN(C=O)C[C@@H]1CO1      C8–H22   1.090               1.417       -103.1                                            22.8
OC[C@@H]1OCOO1               C2–H9    1.091               1.004       84.9                                              3.4
O/N=C/COC(F)(F)F             C4–H13   1.091               1.417       -101.9                                            22.6
N#C/N=C/C=C\Oc1ccccc1        C11–H19  1.081               1.188       -64.7                                             3.9
CC/C=C/OCSC                  C6–H16   1.092               1.200       -59.5                                             3.6
C=C[C@@H](N)O/C=C\[S@](C)=O  C3–H14   1.088               1.001       86.0                                              3.4
C/C=C/[N+](=O)[O-]           C3–H11   1.078               0.992       91.3                                              3.6